# Conformers, computed (isolated molecules, atoms numbered as in the SMILES, hydrogens last, machine-learned potential, ±0.4 kJ/mol)

## C[C@H](Sc1ccns1)c1n[nH]c(CC[C@H]2CC[C@@H](/C=N\O)C2)n1

| conformer | shape | ΔE (kJ/mol) |
| --- | --- | --- |
| 1 | C1-C2-S3-C4 -171°; C2-S3-C4-C5 -40°; C1-C2-C9-N10 -114°; N11-C12-C13-C14 -119°; C12-C13-C14-C15 84° | 0.0 |
| 2 | C1-C2-S3-C4 -91°; C2-S3-C4-C5 43°; C1-C2-C9-N10 10°; N11-C12-C13-C14 119°; C12-C13-C14-C15 -56° | 1.1 |
| 3 | C1-C2-S3-C4 -177°; C2-S3-C4-C5 -61°; C1-C2-C9-N10 -140°; N11-C12-C13-C14 -135°; C12-C13-C14-C15 78° | 1.3 |
| 4 | C1-C2-S3-C4 -64°; C2-S3-C4-C5 -91°; C1-C2-C9-N10 143°; N11-C12-C13-C14 -69°; C12-C13-C14-C15 -65°; hydrogen bond O21-H···N7 2.16 Å | 6.9 |
| 5 | C1-C2-S3-C4 -170°; C2-S3-C4-C5 -85°; C1-C2-C9-N10 -136°; N11-C12-C13-C14 -110°; C12-C13-C14-C15 -179° | 9.4 |

## C[C@H](Sc1ccoc1)c1ncns1

| conformer | shape | ΔE (kJ/mol) |
| --- | --- | --- |
| 1 | C1-C2-S3-C4 -70°; C2-S3-C4-C5 -85°; C1-C2-C9-N10 13° | 0.0 |
| 2 | C1-C2-S3-C4 177°; C2-S3-C4-C5 -75°; C1-C2-C9-N10 37° | 0.0 |
| 3 | C1-C2-S3-C4 -59°; C2-S3-C4-C5 84°; C1-C2-C9-N10 -144° | 1.1 |
| 4 | C1-C2-S3-C4 -71°; C2-S3-C4-C5 -87°; C1-C2-C9-N10 -162° | 1.4 |